Computed reaction enthalpies from bond strengths (isolated molecules, 298.15 K, bond dissociation enthalpies in kJ/mol, ±2 kJ/mol):

C#Cc1oncc1O + hydrogen chloride, Cl → Oc1cnoc1Cl + acetylene, C#C: ΔH 67 kJ/mol
  broken: C-C in C#Cc1oncc1O 617, Cl-H in hydrogen chloride, Cl 431
  formed: C-Cl in Oc1cnoc1Cl 424, C-H in acetylene, C#C 557